Calculated positions (Å) and forces (eV/Å, ±0.009), distorted molecules. Atoms in the order of the SMILES, hydrogens last

Nc1ccc(C[C@H](Cl)c2ccncc2)cc1

Energy above the relaxed shape: 5.108 eV

29
positions, forces
N -0.404 4.200 -0.507 8.392 2.346 2.431
C -0.492 2.906 -0.083 -4.960 0.869 -0.325
C 0.428 2.201 0.649 2.144 0.322 1.009
C 0.134 0.922 1.208 1.476 -0.015 -1.535
C -1.092 0.339 0.893 -0.694 -0.378 -0.938
C -1.375 -1.153 1.198 0.246 2.006 -2.091
C -1.038 -2.054 0.003 -0.474 0.299 -0.964
Cl -1.465 -3.719 0.415 -0.410 -0.673 0.239
C 0.501 -2.092 -0.418 -8.947 4.118 -2.403
C 0.778 -1.232 -1.424 -1.895 1.963 -4.779
C 2.049 -1.079 -1.903 3.474 -0.602 2.030
N 3.143 -1.679 -1.174 -3.031 -0.509 0.905
C 2.708 -2.456 -0.017 1.526 4.220 -6.117
C 1.421 -2.581 0.289 3.352 -4.966 6.148
C -2.059 1.063 0.117 1.400 1.876 1.365
C -1.833 2.468 -0.306 8.721 -10.265 6.292
H -1.062 4.900 -0.558 -2.468 0.653 0.020
H 0.455 4.699 0.135 -2.868 -1.533 -2.672
H 1.442 2.754 0.823 -1.841 -1.332 -0.205
H 1.011 0.298 1.572 -1.428 0.941 0.024
H -2.393 -1.304 1.464 -0.895 -0.127 0.108
H -0.793 -1.382 2.000 1.642 -1.029 2.356
H -1.844 -1.716 -0.791 2.319 -0.787 0.827
H -0.065 -0.735 -2.143 1.804 -1.227 2.259
H 2.292 -0.380 -2.747 -0.037 -1.067 0.943
H 3.451 -2.888 0.511 2.346 -1.198 1.513
H 1.285 -3.244 1.173 -0.624 0.616 -0.648
H -3.017 0.558 0.150 -0.311 0.408 -0.773
H -2.576 2.782 -0.715 -7.955 5.071 -5.019

COc1ccc(CC(=C=O)NC(C)=O)cc1

Energy above the relaxed shape: 0.619 eV

29
positions, forces
C -1.277 4.555 0.923 0.535 -1.027 0.562
O -0.824 3.823 -0.234 -0.017 2.970 0.509
C -0.990 2.531 -0.249 0.360 -2.282 0.403
C -1.494 1.784 0.793 -1.672 -0.478 2.119
C -1.631 0.370 0.687 0.916 1.029 -1.124
C -1.171 -0.290 -0.454 0.046 1.254 0.019
C -1.239 -1.759 -0.591 -1.276 -1.087 1.182
C 0.077 -2.429 -0.689 1.118 0.516 0.446
C 0.362 -3.240 -1.692 0.440 0.598 1.290
O 0.329 -3.942 -2.597 -0.164 -1.175 -1.709
N 1.103 -2.072 0.253 -3.419 0.623 -0.449
C 2.243 -2.665 0.192 3.054 -1.645 -2.117
C 3.338 -2.244 1.108 1.668 0.832 0.387
O 2.445 -3.496 -0.738 -0.486 0.756 1.378
C -0.609 0.485 -1.498 -0.391 0.533 1.777
C -0.482 1.848 -1.362 -0.451 0.161 -0.352
H -2.355 4.417 1.069 0.246 0.031 -0.027
H -1.046 5.592 0.759 0.029 0.246 -0.303
H -0.721 4.225 1.847 -0.587 0.175 -0.919
H -1.917 2.258 1.749 0.826 -0.641 -1.662
H -2.059 -0.181 1.494 -0.232 -0.277 0.424
H -1.852 -2.029 -1.448 0.051 -0.102 -0.125
H -1.784 -2.171 0.306 0.348 0.344 -0.706
H 0.910 -1.274 0.819 0.095 0.262 0.401
H 4.221 -1.767 0.548 -1.326 -1.136 0.473
H 3.696 -3.118 1.688 -0.099 0.559 -0.430
H 3.053 -1.446 1.805 -0.282 -0.375 -0.007
H -0.220 0.015 -2.347 0.452 -0.687 -1.143
H -0.065 2.463 -2.137 0.219 0.022 -0.297

C=C(C)[C@H](O)/C=C/c1ccncc1

Energy above the relaxed shape: 1.790 eV

26
positions, forces
C -2.451 1.690 2.639 1.246 -2.310 -0.428
C -1.941 0.724 1.790 -2.072 1.592 1.798
C -1.719 -0.665 2.277 0.853 -0.035 -0.669
C -1.807 1.035 0.286 2.032 1.453 3.769
O -2.642 0.318 -0.458 5.217 -2.379 -4.277
C -0.357 0.733 0.014 -0.326 -0.548 -2.633
C -0.023 -0.135 -0.987 0.705 -0.400 0.271
C 1.419 -0.448 -1.446 -2.766 1.906 2.520
C 2.497 0.335 -0.893 -1.614 -3.860 -3.465
C 3.700 -0.017 -1.380 3.452 1.047 1.687
N 3.958 -1.000 -2.212 0.416 -1.860 -1.366
C 2.958 -1.746 -2.632 -1.365 -2.013 -2.245
C 1.605 -1.504 -2.294 2.480 0.636 0.038
H -2.587 2.671 2.296 -0.338 1.192 -0.538
H -2.619 1.539 3.716 0.182 -0.196 -0.652
H -0.667 -0.957 2.119 -0.288 0.105 0.547
H -2.251 -1.360 1.673 -0.600 -0.589 -0.800
H -2.091 -0.834 3.268 0.304 0.178 0.637
H -2.050 2.112 0.268 0.526 -0.063 -0.539
H -3.452 0.387 -0.180 -6.824 0.662 2.398
H 0.367 1.310 0.566 0.062 0.058 0.022
H -0.840 -0.763 -1.446 0.972 0.991 0.363
H 2.381 1.087 -0.249 -0.625 2.662 2.331
H 4.664 0.423 -0.963 -1.479 -0.068 -0.635
H 3.060 -2.655 -3.418 0.630 2.238 1.943
H 0.838 -2.077 -2.741 -0.778 -0.399 -0.077